Isomers, computed (isolated molecules, 298.15 K, from a machine-learned potential, ±1.2 kJ/mol)

C5H13N3O2S

{"isomer": "CS(=O)(=O)N1CCN(N)CC1", "relative_enthalpy_kj_per_mol": 109.8}
{"isomer": "CS(=O)(=O)[C@@H]1NC[C@@H](CN)N1", "relative_enthalpy_kj_per_mol": 46.2}
{"isomer": "NS(=O)(=O)[C@@H]1CCCNCN1", "relative_enthalpy_kj_per_mol": 22.4}
{"isomer": "C[C@@H]1CNCN[C@H]1S(N)(=O)=O", "relative_enthalpy_kj_per_mol": 4.2}
{"isomer": "NC[C@@H]1CCN[C@H]1S(N)(=O)=O", "relative_enthalpy_kj_per_mol": 0.0}

C12H11F3O2

{"isomer": "Cc1ccc(/C(O)=C\\C(=O)CC(F)(F)F)cc1", "relative_enthalpy_kj_per_mol": 55.1}
{"isomer": "Cc1ccc(/C(O)=C/C(=O)CC(F)(F)F)cc1", "relative_enthalpy_kj_per_mol": 0.0}

C10H18N4O4

{"isomer": "NC(=O)[C@@H]1[C@@H](O)CCCC(/C=N\\O)(/C=N\\O)[C@H]1N", "relative_enthalpy_kj_per_mol": 24.4}
{"isomer": "NC(=O)[C@@H]1[C@@H](N)[C@@](/C=N\\O)(/C=N/O)CCC[C@@H]1O", "relative_enthalpy_kj_per_mol": 21.0}
{"isomer": "NC(=O)[C@@H]1[C@@H](O)CCC[C@@](/C=N\\O)(/C=N/O)[C@H]1N", "relative_enthalpy_kj_per_mol": 8.8}
{"isomer": "NC(=O)[C@@H]1[C@H](O)CCCC(/C=N/O)(/C=N/O)[C@@H]1N", "relative_enthalpy_kj_per_mol": 0.0}